Conformers (computed, isolated molecules, atoms numbered as in the SMILES, hydrogens last, machine-learned potential, ±0.004 eV)

COC(=O)[C@@]1([C@@H](O)[C@H]2[C@@H](Cl)C[C@@H](C(=O)O)S[C@@H]2[Si](C)(C)C)CS1

| conformer | shape | relative energy (eV) |
| --- | --- | --- |
| 1 | C1-O2-C3-O4 -1°; O2-C3-C5-C6 44°; C3-C5-C6-O7 -71°; C5-C6-O7-H28 50°; C5-C6-C8-C9 44°; C6 on C8 equatorial; Cl10 on C9 axial; C13 on C12 axial; Si18 on C17 equatorial | 0.000 |
| 2 | C1-O2-C3-O4 -1°; O2-C3-C5-C6 -70°; C3-C5-C6-O7 -180°; C5-C6-O7-H28 72°; C5-C6-C8-C9 173°; C6 on C8 axial; Cl10 on C9 equatorial; C13 on C12 equatorial; Si18 on C17 axial | 0.018 |
| 3 | C1-O2-C3-O4 1°; O2-C3-C5-C6 17°; C3-C5-C6-O7 -72°; C5-C6-O7-H28 -57°; C5-C6-C8-C9 59°; C6 on C8 axial; Cl10 on C9 equatorial; C13 on C12 equatorial; Si18 on C17 axial | 0.099 |
| 4 | C1-O2-C3-O4 0°; O2-C3-C5-C6 69°; C3-C5-C6-O7 -66°; C5-C6-O7-H28 -54°; C5-C6-C8-C9 147°; C6 on C8 axial; Cl10 on C9 equatorial; C13 on C12 equatorial; Si18 on C17 axial | 0.232 |
| 5 | C1-O2-C3-O4 2°; O2-C3-C5-C6 116°; C3-C5-C6-O7 153°; C5-C6-O7-H28 65°; C5-C6-C8-C9 49° | 0.277 |

COC(=O)[C@@]1([C@@H](O)[C@H]2[C@H](Cl)C[C@H](C(=O)O)S[C@@H]2[Si](C)(C)C)CS1

| conformer | shape | relative energy (eV) |
| --- | --- | --- |
| 1 | C1-O2-C3-O4 1°; O2-C3-C5-C6 178°; C3-C5-C6-O7 171°; C5-C6-O7-H28 68°; C5-C6-C8-C9 173° | 0.000 |
| 2 | C1-O2-C3-O4 0°; O2-C3-C5-C6 -165°; C3-C5-C6-O7 -68°; C5-C6-O7-H28 -56°; C5-C6-C8-C9 59° | 0.068 |
| 3 | C1-O2-C3-O4 3°; O2-C3-C5-C6 171°; C3-C5-C6-O7 166°; C5-C6-O7-H28 55°; C5-C6-C8-C9 34°; C6 on C8 equatorial; Cl10 on C9 equatorial; C13 on C12 equatorial; Si18 on C17 equatorial | 0.071 |
| 4 | C1-O2-C3-O4 1°; O2-C3-C5-C6 -154°; C3-C5-C6-O7 -73°; C5-C6-O7-H28 -57°; C5-C6-C8-C9 55° | 0.143 |
| 5 | C1-O2-C3-O4 0°; O2-C3-C5-C6 96°; C3-C5-C6-O7 174°; C5-C6-O7-H28 68°; C5-C6-C8-C9 -46°; C6 on C8 equatorial; Cl10 on C9 equatorial; C13 on C12 equatorial; Si18 on C17 equatorial | 0.169 |

COC(=O)[C@@]1([C@@H](O)[C@H]2[C@H](Cl)C[C@H](C(=O)O)S[C@H]2[Si](C)(C)C)CS1

| conformer | shape | relative energy (eV) |
| --- | --- | --- |
| 1 | C1-O2-C3-O4 0°; O2-C3-C5-C6 -162°; C3-C5-C6-O7 -61°; C5-C6-O7-H28 54°; C5-C6-C8-C9 48°; hydrogen bond O7-H···O4 1.99 Å | 0.000 |
| 2 | C1-O2-C3-O4 1°; O2-C3-C5-C6 -166°; C3-C5-C6-O7 -68°; C5-C6-O7-H28 -59°; C5-C6-C8-C9 60° | 0.149 |
| 3 | C1-O2-C3-O4 0°; O2-C3-C5-C6 30°; C3-C5-C6-O7 -73°; C5-C6-O7-H28 52°; C5-C6-C8-C9 66°; C6 on C8 equatorial; Cl10 on C9 equatorial; C13 on C12 equatorial; Si18 on C17 axial | 0.263 |
| 4 | C1-O2-C3-O4 2°; O2-C3-C5-C6 82°; C3-C5-C6-O7 -178°; C5-C6-O7-H28 -138°; C5-C6-C8-C9 170°; C6 on C8 equatorial; Cl10 on C9 equatorial; C13 on C12 equatorial; Si18 on C17 axial | 0.374 |

C=C(C)/C(O)=C/C(=O)CC(N)=O

| conformer | shape | relative energy (eV) |
| --- | --- | --- |
| 1 | C1-C2-C4-O5 0°; C2-C4-O5-H18 180°; C4-C6-C7-O8 1°; C6-C7-C9-C10 -122°; C7-C9-C10-N11 -48°; hydrogen bond O5-H···O8 1.64 Å; hydrogen bond N11-H···O8 2.07 Å | 0.000 |
| 2 | C1-C2-C4-O5 -152°; C2-C4-O5-H18 -179°; C4-C6-C7-O8 0°; C6-C7-C9-C10 120°; C7-C9-C10-N11 49°; hydrogen bond O5-H···O8 1.62 Å; hydrogen bond N11-H···O8 2.08 Å | 0.067 |
| 3 | C1-C2-C4-O5 -153°; C2-C4-O5-H18 -180°; C4-C6-C7-O8 -1°; C6-C7-C9-C10 126°; C7-C9-C10-N11 47°; hydrogen bond O5-H···O8 1.62 Å; hydrogen bond N11-H···O8 2.04 Å | 0.067 |

C=C(C)/C(O)=C\C(=O)CC(N)=O

| conformer | shape | relative energy (eV) |
| --- | --- | --- |
| 1 | C1-C2-C4-O5 129°; C2-C4-O5-H18 177°; C4-C6-C7-O8 154°; C6-C7-C9-C10 124°; C7-C9-C10-N11 43°; hydrogen bond N11-H···O8 2.07 Å | 0.000 |
| 2 | C1-C2-C4-O5 -64°; C2-C4-O5-H18 1°; C4-C6-C7-O8 -2°; C6-C7-C9-C10 133°; C7-C9-C10-N11 45°; hydrogen bond N11-H···O8 2.00 Å | 0.014 |
| 3 | C1-C2-C4-O5 63°; C2-C4-O5-H18 -1°; C4-C6-C7-O8 3°; C6-C7-C9-C10 156°; C7-C9-C10-N11 34°; hydrogen bond N11-H···O8 1.95 Å | 0.018 |
| 4 | C1-C2-C4-O5 122°; C2-C4-O5-H18 -13°; C4-C6-C7-O8 154°; C6-C7-C9-C10 121°; C7-C9-C10-N11 44°; hydrogen bond N11-H···O8 2.08 Å | 0.041 |
| 5 | C1-C2-C4-O5 123°; C2-C4-O5-H18 177°; C4-C6-C7-O8 158°; C6-C7-C9-C10 -127°; C7-C9-C10-N11 -49°; hydrogen bond N11-H···O8 2.01 Å | 0.064 |

CCO[C@]12CCC[C@]1(F)CCC2

| conformer | shape | relative energy (eV) |
| --- | --- | --- |
| 1 | C1-C2-O3-C4 164°; C2-O3-C4-C5 -80° | 0.000 |
| 2 | C1-C2-O3-C4 -63°; C2-O3-C4-C5 -45° | 0.095 |